Bond strengths, calculated (isolated molecules, 298.15 K, ±1.9 kJ/mol)

**Cc1cccnc1CF**

bond  radicals formed                        bond dissociation enthalpy (kJ/mol)
C-H   Cc1c[c]cnc1CF + hydrogen atom ([H])    473.7
C-H   Cc1[c]ccnc1CF + hydrogen atom ([H])    469.2
C-H   Cc1cc[c]nc1CF + hydrogen atom ([H])    451.7
C-C   methyl radical ([CH3]) + FCc1[c]cccn1  434.9
C-F   [CH2]c1ncccc1C + fluorine atom ([F])   416.4
C-C   Cc1[c]nccc1 + [CH2]F                   413.4
C-H   [CH2]c1cccnc1CF + hydrogen atom ([H])  377.9
C-H   Cc1cccnc1[CH]F + hydrogen atom ([H])   375.3

**Cc1cccnc1F**

bond  radicals formed                       bond dissociation enthalpy (kJ/mol)
C-F   Cc1[c]nccc1 + fluorine atom ([F])     529.2
C-H   Cc1c[c]cnc1F + hydrogen atom ([H])    478.8
C-H   Cc1[c]ccnc1F + hydrogen atom ([H])    472.1
C-H   Cc1cc[c]nc1F + hydrogen atom ([H])    456.5
C-C   methyl radical ([CH3]) + Fc1[c]cccn1  444.9
C-H   [CH2]c1cccnc1F + hydrogen atom ([H])  377.5

**Cc1cccnc1S**

bond  radicals formed                        bond dissociation enthalpy (kJ/mol)
C-H   Cc1c[c]cnc1S + hydrogen atom ([H])     476.3
C-H   Cc1[c]ccnc1S + hydrogen atom ([H])     469.2
C-H   Cc1cc[c]nc1S + hydrogen atom ([H])     452.6
C-C   methyl radical ([CH3]) + Sc1[c]cccn1   440.9
C-H   [CH2]c1cccnc1S + hydrogen atom ([H])   377.7
S-H   Cc1cccnc1[S] + hydrogen atom ([H])     363.4
C-S   Cc1[c]nccc1 + sulfanyl radical ([SH])  358.1